Acidities (computed, gas phase, 298.15 K, ±2 kJ/mol)

**CC(=O)NN1CCC(N(C)C)CC1**

ion formed	atom	deprotonation enthalpy (kJ/mol)
CC(=O)[N-]N1CCC(N(C)C)CC1	N	1481.6
[CH2-]C(=O)NN1CCC(N(C)C)CC1	C	1559.2

**C#CCC1=CC1**

ion formed	atom	deprotonation enthalpy (kJ/mol)
[C-]#CCC1=CC1	C	1579.8